## Reaction energies, computed (isolated molecules, 298.15 K, machine-learned potential, ±3 kJ/mol)

reaction	type	reaction enthalpy (kJ/mol)	Gibbs energy of reaction (kJ/mol)
C=Cc1cccnc1-c1ccccc1 + hydrogen bromide (Br) -> BrCCc1cccnc1-c1ccccc1	addition of hydrogen bromide to the C=C bond	-61	-17
C=Cc1cccnc1Br + nitric acid (O[N+](=O)[O-]) -> C=Cc1cc([N+](=O)[O-])cnc1Br + water (O)	nitration of the aromatic ring with nitric acid	-115	-109
C=Cc1cccnc1C(=O)O + hydrogen ([H][H]) -> CCc1cccnc1C(=O)O	hydrogenation of the C=C bond	-125	-89